## Proton affinities (calculated, gas phase, 298.15 K, machine-learned potential, ±0.5 kcal/mol)

### CC(=O)Nc1cnccc1F

| ion formed | atom | proton affinity (kcal/mol) |
| --- | --- | --- |
| CC(=O)Nc1c[nH+]ccc1F | N | 224.9 |
| CC(=[OH+])Nc1cnccc1F | O | 205.5 |

### CSc1ccc2cccc(O)c2c1

| ion formed | atom | proton affinity (kcal/mol) |
| --- | --- | --- |
| C[SH+]c1ccc2cccc(O)c2c1 | S | 204.3 |
| CSc1ccc2cccc([OH2+])c2c1 | O | 180.9 |

### CC(C)(N)CC#N

| ion formed | atom | proton affinity (kcal/mol) |
| --- | --- | --- |
| CC(C)([NH3+])CC#N | N | 214.2 |
| CC(C)(N)CC#[NH+] | N | 195.9 |

### CP(C)(=O)C1CCCO1

| ion formed | atom | proton affinity (kcal/mol) |
| --- | --- | --- |
| CP(C)(=[OH+])C1CCCO1 | O | 223.8 |

### CC(C)(CN)C1CNCC(CCN2CCCCCC2)C1

| ion formed | atom | proton affinity (kcal/mol) |
| --- | --- | --- |
| CC(C)(CN)C1C[NH2+]CC(CCN2CCCCCC2)C1 | N | 252.4 |
| CC(C)(CN)C1CNCC(CC[NH+]2CCCCCC2)C1 | N | 241.6 |